Conformers (computed, gas phase, atoms numbered as in the SMILES, hydrogens last, ±0.004 eV):

CC(=O)N[C@H]1CC[C@@H]([N+](=O)[O-])CC1:

conformer	shape	energy above the lowest (eV)
1	C1-C2-N4-C5 -177°; C2-N4-C5-C6 79°; C7-C8-N9-O10 130°; N4 on C5 equatorial; N9 on C8 axial	0.000
2	C1-C2-N4-C5 -180°; C2-N4-C5-C6 76°; C7-C8-N9-O10 65°; N4 on C5 axial; N9 on C8 equatorial	0.020
3	C1-C2-N4-C5 177°; C2-N4-C5-C6 78°; C7-C8-N9-O10 -113°; N4 on C5 axial; N9 on C8 equatorial	0.022
4	C1-C2-N4-C5 12°; C2-N4-C5-C6 85°; C7-C8-N9-O10 62°; N4 on C5 axial; N9 on C8 equatorial	0.176

CC(=O)N[C@H]1CC[C@H]([N+](=O)[O-])CC1:

conformer	shape	energy above the lowest (eV)
1	C1-C2-N4-C5 -177°; C2-N4-C5-C6 77°; C7-C8-N9-O10 118°; N4 on C5 equatorial; N9 on C8 equatorial	0.000
2	C1-C2-N4-C5 179°; C2-N4-C5-C6 77°; C7-C8-N9-O10 -62°; N4 on C5 equatorial; N9 on C8 equatorial	0.001
3	C1-C2-N4-C5 -178°; C2-N4-C5-C6 -63°; C7-C8-N9-O10 -63°; N4 on C5 equatorial; N9 on C8 equatorial	0.042
4	C1-C2-N4-C5 175°; C2-N4-C5-C6 77°; C7-C8-N9-O10 -132°; N4 on C5 axial; N9 on C8 axial	0.061
5	C1-C2-N4-C5 -14°; C2-N4-C5-C6 153°; C7-C8-N9-O10 117°; N4 on C5 equatorial; N9 on C8 equatorial	0.129

CC(=O)N[C@H]1CC[C@@H](c2ccccc2)CC1:

conformer	shape	energy above the lowest (eV)
1	C1-C2-N4-C5 180°; C2-N4-C5-C6 78°; C7-C8-C9-C10 -121°; N4 on C5 axial; C9 on C8 equatorial	0.000
2	C1-C2-N4-C5 -178°; C2-N4-C5-C6 156°; C7-C8-C9-C10 63°; N4 on C5 axial; C9 on C8 equatorial	0.001
3	C1-C2-N4-C5 8°; C2-N4-C5-C6 85°; C7-C8-C9-C10 -123°; N4 on C5 axial; C9 on C8 equatorial	0.113
4	C1-C2-N4-C5 -179°; C2-N4-C5-C6 81°; C7-C8-C9-C10 66°	0.230
5	C1-C2-N4-C5 -177°; C2-N4-C5-C6 78°; C7-C8-C9-C10 58°	0.253

CC(=O)O[C@H]1CC[C@@H](C#N)CC1:

conformer	shape	energy above the lowest (eV)
1	C1-C2-O4-C5 179°; C2-O4-C5-C6 157°; O4 on C5 equatorial; C9 on C8 axial	0.000
2	C1-C2-O4-C5 180°; C2-O4-C5-C6 -64°; O4 on C5 equatorial; C9 on C8 axial	0.156
3	C1-C2-O4-C5 -180°; C2-O4-C5-C6 158°	0.256
4	C1-C2-O4-C5 179°; C2-O4-C5-C6 162°	0.260
5	C1-C2-O4-C5 -179°; C2-O4-C5-C6 81°	0.284